## Conformers of C[S@@](=O)[C@@H]1C[C@H]1/C=C\CO, computed (isolated molecules, atoms numbered as in the SMILES, hydrogens last, machine-learned potential, ±0.1 kcal/mol)

{"conformer": "1", "shape": "C1-S2-C4-C5 -80°; C5-C6-C7-C8 -152°; C7-C8-C9-O10 124°; C8-C9-O10-H22 -59°", "energy_above_the_lowest_kcal_per_mol": 0.00}
{"conformer": "2", "shape": "C1-S2-C4-C5 -79°; C5-C6-C7-C8 -146°; C7-C8-C9-O10 -120°; C8-C9-O10-H22 59°", "energy_above_the_lowest_kcal_per_mol": 0.06}
{"conformer": "3", "shape": "C1-S2-C4-C5 -79°; C5-C6-C7-C8 -150°; C7-C8-C9-O10 139°; C8-C9-O10-H22 176°", "energy_above_the_lowest_kcal_per_mol": 0.91}
{"conformer": "4", "shape": "C1-S2-C4-C5 -79°; C5-C6-C7-C8 142°; C7-C8-C9-O10 -127°; C8-C9-O10-H22 56°", "energy_above_the_lowest_kcal_per_mol": 1.86}
{"conformer": "5", "shape": "C1-S2-C4-C5 -79°; C5-C6-C7-C8 -57°; C7-C8-C9-O10 125°; C8-C9-O10-H22 -57°", "energy_above_the_lowest_kcal_per_mol": 1.89}